Computed proton affinities of C[Si](C)(C)C(Cc1ccc(N)cc1)C(=O)O (isolated molecules, 298.15 K, from a machine-learned potential, ±0.6 kcal/mol)

ion formed	atom	proton affinity (kcal/mol)
C[Si](C)(C)C(Cc1ccc([NH3+])cc1)C(=O)O	N	214.7
C[Si](C)(C)C(Cc1ccc(N)cc1)C(O)=[OH+]	O	212.2